**Conformers of O=[N+]([O-])OCCC1CCC1, calculated (gas phase, atoms numbered as in the SMILES, hydrogens last, machine-learned potential, ±0.4 kJ/mol)**

| conformer | shape | ΔE (kJ/mol) |
| --- | --- | --- |
| 1 | O1-N2-O4-C5 -179°; N2-O4-C5-C6 178°; O4-C5-C6-C7 -65°; C5-C6-C7-C8 -170° | 0.00 |
| 2 | O1-N2-O4-C5 1°; N2-O4-C5-C6 180°; O4-C5-C6-C7 179°; C5-C6-C7-C8 -173° | 0.89 |
| 3 | O1-N2-O4-C5 -5°; N2-O4-C5-C6 -79°; O4-C5-C6-C7 -59°; C5-C6-C7-C8 -172° | 1.18 |
| 4 | O1-N2-O4-C5 176°; N2-O4-C5-C6 -80°; O4-C5-C6-C7 -178°; C5-C6-C7-C8 -175° | 1.72 |
| 5 | O1-N2-O4-C5 5°; N2-O4-C5-C6 79°; O4-C5-C6-C7 177°; C5-C6-C7-C8 -172° | 1.94 |